## Calculated bond dissociation enthalpy by substituent (gas phase, 298.15 K, ±0.4 kcal/mol)

substituent: molecule | product | bond dissociation enthalpy (kcal/mol)
- dimethylamino: C=CCC(O)CN(C)C | C=C[CH]C(O)CN(C)C + [H] | 86.0
- methylsulfonyl: C=CCC(O)CS(C)(=O)=O | C=C[CH]C(O)CS(C)(=O)=O + [H] | 86.9
- trifluoromethyl: C=CCC(O)CC(F)(F)F | C=C[CH]C(O)CC(F)(F)F + [H] | 87.7
- mercapto: C=CCC(O)CS | C=C[CH]C(O)CS + [H] | 88.1
- formyl: C=CCC(O)CC=O | C=C[CH]C(O)CC=O + [H] | 88.4